**Computed geometry and vibrations of C#Cc1cccc(/C=C\CS)c1, C11H10S (gas phase, Å, at the energy minimum)**

22
C11H10S
C -0.231 3.588 -1.824
C 0.043 2.422 -1.673
C 0.363 1.040 -1.486
C 1.237 0.391 -2.362
C 1.518 -0.956 -2.180
C 0.940 -1.656 -1.129
C 0.082 -1.019 -0.226
C -0.505 -1.805 0.871
C -0.714 -1.419 2.138
C -0.367 -0.098 2.730
S -1.848 0.876 3.161
C -0.209 0.331 -0.427
H -0.471 4.614 -1.955
H 1.678 0.943 -3.179
H 2.186 -1.463 -2.861
H 1.159 -2.707 -0.996
H -0.764 -2.826 0.616
H -1.171 -2.130 2.816
H 0.286 0.484 2.087
H 0.135 -0.238 3.687
H -2.443 0.781 1.967
H -0.904 0.845 0.223

Harmonic vibrations (cm^-1): 31, 55, 104, 116, 153, 182, 211, 268, 311, 364, 421, 464, 472, 499, 528, 592, 626, 659, 662, 697, 709, 737, 771, 821, 838, 924, 927, 934, 992, 998, 1008, 1014, 1054, 1111, 1168, 1188, 1197, 1251, 1274, 1276, 1310, 1342, 1437, 1454, 1490, 1517, 1620, 1647, 1691, 2166, 2703, 3070, 3134, 3151, 3175, 3179, 3197, 3200, 3212, 3463
Zero-point energy: 4.635 eV
Entropy at 298.15 K (vibrations below 60 cm^-1 counted as 60): 449.6 J/(mol K)
Rotational constants (GHz): 1.098, 0.540, 0.373